# Effects of one substituent (calculated, gas phase, 298.15 K, ±2 kJ/mol)

## Bond dissociation enthalpy

substituent: molecule; product; bond dissociation enthalpy (kJ/mol)
- bromo: CC(=O)CC(C)Br; [CH2]C(Br)CC(C)=O + [H]; 419
- methylthio: CSC(C)CC(C)=O; [CH2]C(CC(C)=O)SC + [H]; 423
- phosphono: CC(=O)CC(C)P(=O)(O)O; [CH2]C(CC(C)=O)P(=O)(O)O + [H]; 424
- acetyl: CC(=O)CC(C)C(C)=O; [CH2]C(CC(C)=O)C(C)=O + [H]; 424
- tert-butyl: CC(=O)CC(C)C(C)(C)C; [CH2]C(CC(C)=O)C(C)(C)C + [H]; 424
- H: CCCC(C)=O; [CH2]CCC(C)=O + [H]; 424
- phenyl: CC(=O)CC(C)c1ccccc1; [CH2]C(CC(C)=O)c1ccccc1 + [H]; 424
- ethyl: CCC(C)CC(C)=O; [CH2]C(CC)CC(C)=O + [H]; 425
- mercapto: CC(=O)CC(C)S; [CH2]C(S)CC(C)=O + [H]; 425
- isopropyl: CC(=O)CC(C)C(C)C; [CH2]C(CC(C)=O)C(C)C + [H]; 425
- formyl: CC(=O)CC(C)C=O; [CH2]C(C=O)CC(C)=O + [H]; 425
- aminomethyl: CC(=O)CC(C)CN; [CH2]C(CN)CC(C)=O + [H]; 425
- benzyl: CC(=O)CC(C)Cc1ccccc1; [CH2]C(CC(C)=O)Cc1ccccc1 + [H]; 426
- methyl: CC(=O)CC(C)C; [CH2]C(C)CC(C)=O + [H]; 426
- methoxy: COC(C)CC(C)=O; [CH2]C(CC(C)=O)OC + [H]; 426
- methylsulfonyl: CC(=O)CC(C)S(C)(=O)=O; [CH2]C(CC(C)=O)S(C)(=O)=O + [H]; 426
- hydroxymethyl: CC(=O)CC(C)CO; [CH2]C(CO)CC(C)=O + [H]; 426
- cyclopropyl: CC(=O)CC(C)C1CC1; [CH2]C(CC(C)=O)C1CC1 + [H]; 427
- dimethylamino: CC(=O)CC(C)N(C)C; [CH2]C(CC(C)=O)N(C)C + [H]; 427
- chloro: CC(=O)CC(C)Cl; [CH2]C(Cl)CC(C)=O + [H]; 427
- methoxycarbonyl: COC(=O)C(C)CC(C)=O; [CH2]C(CC(C)=O)C(=O)OC + [H]; 427
- carboxy: CC(=O)CC(C)C(=O)O; [CH2]C(CC(C)=O)C(=O)O + [H]; 427
- carbamoyl: CC(=O)CC(C)C(N)=O; [CH2]C(CC(C)=O)C(N)=O + [H]; 428
- vinyl: C=CC(C)CC(C)=O; [CH2]C(C=C)CC(C)=O + [H]; 428
- acetamido: CC(=O)CC(C)NC(C)=O; [CH2]C(CC(C)=O)NC(C)=O + [H]; 428
- amino: CC(=O)CC(C)N; [CH2]C(N)CC(C)=O + [H]; 428
- ethynyl: C#CC(C)CC(C)=O; C#CC([CH2])CC(C)=O + [H]; 429
- hydroxy: CC(=O)CC(C)O; [CH2]C(O)CC(C)=O + [H]; 430
- nitro: CC(=O)CC(C)[N+](=O)[O-]; [CH2]C(CC(C)=O)[N+](=O)[O-] + [H]; 430
- acetoxy: CC(=O)CC(C)OC(C)=O; [CH2]C(CC(C)=O)OC(C)=O + [H]; 431
- trifluoromethyl: CC(=O)CC(C)C(F)(F)F; [CH2]C(CC(C)=O)C(F)(F)F + [H]; 431
- cyano: CC(=O)CC(C)C#N; [CH2]C(C#N)CC(C)=O + [H]; 431
- fluoro: CC(=O)CC(C)F; [CH2]C(F)CC(C)=O + [H]; 432
- dimethoxyphosphoryloxy: COP(=O)(OC)OC(C)CC(C)=O; [CH2]C(CC(C)=O)OP(=O)(OC)OC + [H]; 434
- phosphonooxy: CC(=O)CC(C)OP(=O)(O)O; [CH2]C(CC(C)=O)OP(=O)(O)O + [H]; 435

- formyl: O=CCNc1cccc(C(F)(F)F)c1; O=C[CH]Nc1cccc(C(F)(F)F)c1 + [H]; 315
- acetyl: CC(=O)CNc1cccc(C(F)(F)F)c1; CC(=O)[CH]Nc1cccc(C(F)(F)F)c1 + [H]; 322
- vinyl: C=CCNc1cccc(C(F)(F)F)c1; C=C[CH]Nc1cccc(C(F)(F)F)c1 + [H]; 326
- carboxy: O=C(O)CNc1cccc(C(F)(F)F)c1; O=C(O)[CH]Nc1cccc(C(F)(F)F)c1 + [H]; 333
- methoxycarbonyl: COC(=O)CNc1cccc(C(F)(F)F)c1; COC(=O)[CH]Nc1cccc(C(F)(F)F)c1 + [H]; 336
- ethynyl: C#CCNc1cccc(C(F)(F)F)c1; C#C[CH]Nc1cccc(C(F)(F)F)c1 + [H]; 337
- phenyl: FC(F)(F)c1cccc(NCc2ccccc2)c1; FC(F)(F)c1cccc(N[CH]c2ccccc2)c1 + [H]; 338
- cyano: N#CCNc1cccc(C(F)(F)F)c1; N#C[CH]Nc1cccc(C(F)(F)F)c1 + [H]; 344
- nitro: O=[N+]([O-])CNc1cccc(C(F)(F)F)c1; O=[N+]([O-])[CH]Nc1cccc(C(F)(F)F)c1 + [H]; 351
- carbamoyl: NC(=O)CNc1cccc(C(F)(F)F)c1; NC(=O)[CH]Nc1cccc(C(F)(F)F)c1 + [H]; 363
- methylthio: CSCNc1cccc(C(F)(F)F)c1; CS[CH]Nc1cccc(C(F)(F)F)c1 + [H]; 369
- methylsulfonyl: CS(=O)(=O)CNc1cccc(C(F)(F)F)c1; CS(=O)(=O)[CH]Nc1cccc(C(F)(F)F)c1 + [H]; 369
- mercapto: FC(F)(F)c1cccc(NCS)c1; FC(F)(F)c1cccc(N[CH]S)c1 + [H]; 375
- aminomethyl: NCCNc1cccc(C(F)(F)F)c1; NC[CH]Nc1cccc(C(F)(F)F)c1 + [H]; 378
- hydroxymethyl: OCCNc1cccc(C(F)(F)F)c1; OC[CH]Nc1cccc(C(F)(F)F)c1 + [H]; 379
- dimethylamino: CN(C)CNc1cccc(C(F)(F)F)c1; CN(C)[CH]Nc1cccc(C(F)(F)F)c1 + [H]; 380
- cyclopropyl: FC(F)(F)c1cccc(NCC2CC2)c1; FC(F)(F)c1cccc(N[CH]C2CC2)c1 + [H]; 380
- trifluoromethyl: FC(F)(F)CNc1cccc(C(F)(F)F)c1; FC(F)(F)[CH]Nc1cccc(C(F)(F)F)c1 + [H]; 380
- methyl: CCNc1cccc(C(F)(F)F)c1; C[CH]Nc1cccc(C(F)(F)F)c1 + [H]; 381
- ethyl: CCCNc1cccc(C(F)(F)F)c1; CC[CH]Nc1cccc(C(F)(F)F)c1 + [H]; 382
- tert-butyl: CC(C)(C)CNc1cccc(C(F)(F)F)c1; CC(C)(C)[CH]Nc1cccc(C(F)(F)F)c1 + [H]; 383
- amino: NCNc1cccc(C(F)(F)F)c1; N[CH]Nc1cccc(C(F)(F)F)c1 + [H]; 383
- isopropyl: CC(C)CNc1cccc(C(F)(F)F)c1; CC(C)[CH]Nc1cccc(C(F)(F)F)c1 + [H]; 384
- H: CNc1cccc(C(F)(F)F)c1; [CH2]Nc1cccc(C(F)(F)F)c1 + [H]; 384
- methoxy: COCNc1cccc(C(F)(F)F)c1; CO[CH]Nc1cccc(C(F)(F)F)c1 + [H]; 392
- hydroxy: OCNc1cccc(C(F)(F)F)c1; O[CH]Nc1cccc(C(F)(F)F)c1 + [H]; 393
- acetamido: CC(=O)NCNc1cccc(C(F)(F)F)c1; CC(=O)N[CH]Nc1cccc(C(F)(F)F)c1 + [H]; 394
- chloro: FC(F)(F)c1cccc(NCCl)c1; FC(F)(F)c1cccc(N[CH]Cl)c1 + [H]; 398
- bromo: FC(F)(F)c1cccc(NCBr)c1; FC(F)(F)c1cccc(N[CH]Br)c1 + [H]; 403
- acetoxy: CC(=O)OCNc1cccc(C(F)(F)F)c1; CC(=O)O[CH]Nc1cccc(C(F)(F)F)c1 + [H]; 410
- fluoro: FCNc1cccc(C(F)(F)F)c1; F[CH]Nc1cccc(C(F)(F)F)c1 + [H]; 413

## Deprotonation enthalpy

substituent: molecule; product; deprotonation enthalpy (kJ/mol)
- cyano: N#Cc1nc2ccc(Br)cc2[nH]1; N#Cc1nc2ccc(Br)cc2[n-]1; 1333
- nitro: O=[N+]([O-])c1nc2ccc(Br)cc2[nH]1; O=[N+]([O-])c1nc2ccc(Br)cc2[n-]1; 1335
- methylsulfonyl: CS(=O)(=O)c1nc2ccc(Br)cc2[nH]1; CS(=O)(=O)c1nc2ccc(Br)cc2[n-]1; 1348
- trifluoromethyl: FC(F)(F)c1nc2ccc(Br)cc2[nH]1; FC(F)(F)c1nc2ccc(Br)cc2[n-]1; 1351
- carboxy: O=C(O)c1nc2ccc(Br)cc2[nH]1; O=C(O)c1nc2ccc(Br)cc2[n-]1; 1355
- fluoro: Fc1nc2ccc(Br)cc2[nH]1; Fc1nc2ccc(Br)cc2[n-]1; 1360
- bromo: Brc1ccc2nc(Br)[nH]c2c1; Brc1ccc2nc(Br)[n-]c2c1; 1361
- chloro: Clc1nc2ccc(Br)cc2[nH]1; Clc1nc2ccc(Br)cc2[n-]1; 1363
- acetoxy: CC(=O)Oc1nc2ccc(Br)cc2[nH]1; CC(=O)Oc1nc2ccc(Br)cc2[n-]1; 1367
- hydroxymethyl: OCc1nc2ccc(Br)cc2[nH]1; OCc1nc2ccc(Br)cc2[n-]1; 1374
- mercapto: Sc1nc2ccc(Br)cc2[nH]1; Sc1nc2ccc(Br)cc2[n-]1; 1374
- formyl: O=Cc1nc2ccc(Br)cc2[nH]1; O=Cc1nc2ccc(Br)cc2[n-]1; 1376
- ethynyl: C#Cc1nc2ccc(Br)cc2[nH]1; C#Cc1nc2ccc(Br)cc2[n-]1; 1379
- phenyl: Brc1ccc2nc(-c3ccccc3)[nH]c2c1; Brc1ccc2nc(-c3ccccc3)[n-]c2c1; 1379
- acetamido: CC(=O)Nc1nc2ccc(Br)cc2[nH]1; CC(=O)Nc1nc2ccc(Br)cc2[n-]1; 1379
- methylthio: CSc1nc2ccc(Br)cc2[nH]1; CSc1nc2ccc(Br)cc2[n-]1; 1386
- methoxycarbonyl: COC(=O)c1nc2ccc(Br)cc2[nH]1; COC(=O)c1nc2ccc(Br)cc2[n-]1; 1386
- acetyl: CC(=O)c1nc2ccc(Br)cc2[nH]1; CC(=O)c1nc2ccc(Br)cc2[n-]1; 1388
- carbamoyl: NC(=O)c1nc2ccc(Br)cc2[nH]1; NC(=O)c1nc2ccc(Br)cc2[n-]1; 1390
- hydroxy: Oc1nc2ccc(Br)cc2[nH]1; Oc1nc2ccc(Br)cc2[n-]1; 1390
- vinyl: C=Cc1nc2ccc(Br)cc2[nH]1; C=Cc1nc2ccc(Br)cc2[n-]1; 1391
- dimethylamino: CN(C)c1nc2ccc(Br)cc2[nH]1; CN(C)c1nc2ccc(Br)cc2[n-]1; 1395
- benzyl: Brc1ccc2nc(Cc3ccccc3)[nH]c2c1; Brc1ccc2nc(Cc3ccccc3)[n-]c2c1; 1395
- amino: Nc1nc2ccc(Br)cc2[nH]1; Nc1nc2ccc(Br)cc2[n-]1; 1396
- tert-butyl: CC(C)(C)c1nc2ccc(Br)cc2[nH]1; CC(C)(C)c1nc2ccc(Br)cc2[n-]1; 1397
- H: Brc1ccc2nc[nH]c2c1; Brc1ccc2nc[n-]c2c1; 1398
- methoxy: COc1nc2ccc(Br)cc2[nH]1; COc1nc2ccc(Br)cc2[n-]1; 1398
- aminomethyl: NCc1nc2ccc(Br)cc2[nH]1; NCc1nc2ccc(Br)cc2[n-]1; 1399
- isopropyl: CC(C)c1nc2ccc(Br)cc2[nH]1; CC(C)c1nc2ccc(Br)cc2[n-]1; 1399
- cyclopropyl: Brc1ccc2nc(C3CC3)[nH]c2c1; Brc1ccc2nc(C3CC3)[n-]c2c1; 1400
- ethyl: CCc1nc2ccc(Br)cc2[nH]1; CCc1nc2ccc(Br)cc2[n-]1; 1402
- methyl: Cc1nc2ccc(Br)cc2[nH]1; Cc1nc2ccc(Br)cc2[n-]1; 1405